**Tautomeric equilibria (calculated, isolated molecules, 298.15 K, from a machine-learned potential, ±2 kJ/mol)**

tautomer A: tautomer B; ΔH (A to B) (kJ/mol); ΔG (A to B) (kJ/mol)
OC(=NCS)c1ccccc1: O=C(NCS)c1ccccc1; -53.3; -54.1